A relaxed molecule, computed positions (pm). Atoms in the order of the SMILES, hydrogens last

CC(=O)C[C@H](Cl)CO

Positions:
C1 -116.8 111.0 -177.5
C2 2.0 55.3 -105.1
O3 103.8 119.8 -88.5
C4 -7.7 -86.0 -51.1
C5 -18.5 -91.4 100.9
Cl6 -179.7 -32.0 154.1
C7 87.4 -9.7 174.7
O8 216.4 -38.1 125.7
H9 -97.2 212.6 -209.9
H10 -139.9 47.9 -263.4
H11 -203.2 107.8 -111.1
H12 84.3 -137.9 -78.6
H13 -92.1 -139.2 -94.6
H14 -14.0 -195.3 132.2
H15 63.8 96.5 166.1
H16 84.9 -36.6 280.1
H17 226.2 15.2 45.8